Computed forces (±0.00018 hartree/bohr), one bond to hydrogen stretched or pressed. Atoms in the order of the SMILES, hydrogens last

molecule                        bond     relaxed length (bohr)  length (bohr)  force on H, away from its neighbour (hartree/bohr)  energy above the relaxed shape (hartree)
CC(=O)N[C@H](C=O)/C=C/C(C)(C)C  C13–H29  2.059                  2.677          -0.0868                                             0.0362
CC(=O)CC(=C=O)C=O               C4–H14   2.065                  2.480          -0.0743                                             0.0189
C=C(C)COCOCCOC                  C6–H20   2.065                  1.900          0.0708                                              0.0054
C=C(C)CNC(=O)C[C@H]1CO1         C10–H24  2.043                  1.798          0.1292                                              0.0139
CN(C)/C=C\C(=O)CCF              C1–H12   2.054                  1.808          0.1257                                              0.0136
C=C(C)N1CCCO1                   C7–H18   2.059                  2.471          -0.0746                                             0.0190
CC(C)(C)/C(=C\CF)C1CC1          C7–H22   2.054                  2.258          -0.0516                                             0.0058